# Geometry and vibrations (calculated, isolated molecules, Å, at the energy minimum)

## CS(=O)(=O)c1cc2ccc(C(F)(F)F)cc2o1, C10H7F3O3S

Frequencies (harmonic, cm-1): 13, 38, 56, 88, 109, 170, 199, 208, 223, 249, 288, 320, 351, 353, 400, 415, 443, 490, 514, 541, 547, 587, 618, 644, 672, 678, 764, 769, 780, 829, 831, 866, 900, 930, 950, 977, 978, 982, 1070, 1110, 1150, 1182, 1188, 1208, 1211, 1248, 1277, 1332, 1354, 1362, 1385, 1399, 1458, 1460, 1463, 1538, 1586, 1635, 1674, 3061, 3166, 3180, 3200, 3214, 3234, 3275
Zero-point energy: 4.364 eV
Entropy at 298.15 K (vibrations below 60 cm^-1 counted as 60): 507.8 J/(mol K)
Rotational constants (GHz): 1.301, 0.177, 0.166

24
CS(=O)(=O)c1cc2ccc(C(F)(F)F)cc2o1
O -0.5388 -0.7311 -0.9052
O -3.8485 -1.9207 0.5037
H 0.6215 0.7848 3.1000
S -2.9723 -1.8108 -0.6203
F 4.8233 0.8032 0.5112
C -1.2892 -0.5280 1.2288
H 2.8204 1.5675 2.2763
H 1.9367 0.1780 -1.6985
H -2.9134 -0.4656 -2.5427
C 3.8443 1.4142 -0.1679
C 2.4920 0.9192 0.2546
F 4.0752 1.2134 -1.4667
C -3.6545 -0.6678 -1.7740
O -2.5400 -2.9646 -1.3407
C 2.1249 1.0901 1.6014
H -3.9468 0.2360 -1.2478
C 0.0295 0.0406 1.1550
F 3.9784 2.7270 0.0630
H -1.9490 -0.6141 2.0735
C -1.5554 -0.9662 -0.0232
H -4.5225 -1.1626 -2.2045
C 0.4309 -0.1115 -0.1740
C 1.6544 0.3137 -0.6666
C 0.8990 0.6551 2.0644

## O=C(C#Cc1nc(/N=C/c2cnn[nH]2)c(O)o1)Nc1ccoc1, C13H8N6O4

Frequencies (harmonic, cm-1): 12, 18, 29, 44, 56, 59, 83, 94, 106, 148, 158, 203, 207, 251, 271, 279, 328, 352, 352, 398, 401, 422, 454, 478, 489, 519, 609, 617, 636, 642, 664, 682, 687, 710, 720, 728, 730, 739, 766, 794, 808, 855, 858, 886, 898, 946, 984, 990, 1002, 1012, 1058, 1073, 1086, 1094, 1137, 1144, 1216, 1218, 1222, 1231, 1257, 1283, 1299, 1309, 1344, 1378, 1394, 1415, 1463, 1497, 1534, 1582, 1592, 1598, 1652, 1660, 1690, 1733, 2292, 3124, 3256, 3277, 3294, 3331, 3644, 3665, 3795
Zero-point energy: 5.766 eV
Entropy at 298.15 K (vibrations below 60 cm^-1 counted as 60): 613.2 J/(mol K)
Rotational constants (GHz): 0.874, 0.063, 0.059

31
O=C(C#Cc1nc(/N=C/c2cnn[nH]2)c(O)o1)Nc1ccoc1
H 4.9051 -2.0377 -4.2474
C -2.6935 -0.0063 0.5220
C -0.7153 -0.1617 -0.2239
C 5.5018 -1.4843 -3.5437
N -6.8469 1.3586 3.9171
O 4.0432 0.5963 -0.1356
H 7.6107 -1.6749 -4.2339
N -3.7970 0.2870 1.2964
H 6.3032 0.3753 -0.9302
H -2.6259 1.2787 2.6969
C 1.8616 -0.0717 -0.6797
H 3.0247 -1.1471 -2.5483
C 6.1561 -0.2287 -1.8018
C -4.8289 1.9586 4.4247
C 6.8461 -1.3255 -3.5662
O -3.7078 -1.2658 -1.3542
C 5.0526 -0.7668 -2.3889
N -1.3734 0.3341 0.7721
N 3.7180 -0.6788 -1.9919
H -6.3568 0.4186 2.1740
H -4.0543 2.4169 5.0121
O 7.2609 -0.5707 -2.5238
C -3.6134 0.9489 2.3817
N -6.0118 0.9314 2.9664
C -2.7379 -0.7054 -0.6464
C -4.7322 1.2782 3.2310
C 0.6716 -0.1139 -0.4749
H -4.5328 -1.1038 -0.8825
N -6.1311 1.9866 4.8101
O -1.4983 -0.8214 -1.1447
C 3.3016 -0.0045 -0.8867

## O=C(C#Cc1nc(/N=C\c2cnn[nH]2)c(O)o1)Nc1ccoc1, C13H8N6O4

Frequencies (harmonic, cm-1): 9, 19, 29, 45, 66, 67, 81, 96, 144, 160, 174, 196, 208, 252, 270, 270, 312, 352, 356, 409, 434, 479, 484, 503, 548, 553, 609, 616, 641, 663, 676, 677, 696, 710, 729, 735, 738, 760, 794, 806, 845, 854, 863, 864, 887, 943, 954, 990, 1006, 1015, 1058, 1075, 1094, 1112, 1137, 1155, 1213, 1218, 1222, 1228, 1259, 1283, 1297, 1311, 1340, 1407, 1415, 1416, 1480, 1506, 1534, 1567, 1586, 1598, 1651, 1667, 1678, 1735, 2290, 3137, 3257, 3270, 3294, 3330, 3462, 3645, 3747
Zero-point energy: 5.781 eV
Entropy at 298.15 K (vibrations below 60 cm^-1 counted as 60): 605.1 J/(mol K)
Rotational constants (GHz): 0.500, 0.086, 0.074

31
O=C(C#Cc1nc(/N=C\c2cnn[nH]2)c(O)o1)Nc1ccoc1
O -4.5535 4.6066 3.0388
N 1.3728 -1.3607 -0.9064
C -4.0288 2.6561 3.9818
H 4.0612 -3.7065 -3.0632
C -3.6726 3.9830 2.2064
C 0.6200 -1.2115 0.1378
C 1.5132 -3.1279 0.4279
H 4.5417 -2.2269 -5.2389
C -0.9205 0.8098 0.7616
C -0.2097 -0.1250 0.4767
N 2.4905 -0.6928 -3.3204
N 2.6316 0.1477 -4.3398
O 1.7474 -4.2628 1.0586
N -2.4517 1.8170 2.2362
C 3.8544 -1.5929 -4.7077
C 1.9727 -2.6062 -0.7484
H -3.9955 1.8359 4.6773
O -1.8426 2.9248 0.3433
C -1.7679 1.9549 1.0694
H -2.3169 0.9740 2.7657
N 3.4653 -0.3950 -5.1950
C 3.3771 -2.9765 -2.6415
H 2.3709 -4.7533 0.5052
H -5.4323 4.1510 4.8514
C -3.3225 2.7825 2.7430
N 2.8630 -3.3159 -1.5142
C -4.7545 3.7928 4.0999
H 1.8891 -0.4897 -2.5272
H -3.3983 4.4924 1.3056
O 0.6616 -2.2736 1.0062
C 3.2350 -1.8113 -3.4898